Computed conformers (isolated molecules, atoms numbered as in the SMILES, hydrogens last, from a machine-learned potential, ±0.004 eV)

COCCc1ccc(CCCc2ccccc2)cc1Cl:

conformer	shape	energy above the lowest (eV)
1	C1-O2-C3-C4 -178°; O2-C3-C4-C5 64°; C3-C4-C5-C6 -96°; C7-C8-C9-C10 -67°; C8-C9-C10-C11 -61°	0.000
2	C1-O2-C3-C4 -176°; O2-C3-C4-C5 66°; C3-C4-C5-C6 -94°; C7-C8-C9-C10 -115°; C8-C9-C10-C11 62°	0.009
3	C1-O2-C3-C4 178°; O2-C3-C4-C5 180°; C3-C4-C5-C6 -98°; C7-C8-C9-C10 -116°; C8-C9-C10-C11 59°	0.016
4	C1-O2-C3-C4 80°; O2-C3-C4-C5 -179°; C3-C4-C5-C6 -94°; C7-C8-C9-C10 -64°; C8-C9-C10-C11 -60°	0.038
5	C1-O2-C3-C4 -78°; O2-C3-C4-C5 -179°; C3-C4-C5-C6 96°; C7-C8-C9-C10 -115°; C8-C9-C10-C11 61°	0.047

COCCc1cccc(C)c1/N=N/c1cn([Si](C)(C)C)c(F)n1:

conformer	shape	energy above the lowest (eV)
1	C1-O2-C3-C4 175°; O2-C3-C4-C5 -65°; C3-C4-C5-C6 98°; C9-C11-N12-N13 -40°; N12-N13-C14-C15 177°	0.000
2	C1-O2-C3-C4 -103°; O2-C3-C4-C5 61°; C3-C4-C5-C6 -99°; C9-C11-N12-N13 37°; N12-N13-C14-C15 -179°	0.042
3	C1-O2-C3-C4 -174°; O2-C3-C4-C5 65°; C3-C4-C5-C6 -107°; C9-C11-N12-N13 -127°; N12-N13-C14-C15 -177°	0.053
4	C1-O2-C3-C4 179°; O2-C3-C4-C5 -62°; C3-C4-C5-C6 -17°; C9-C11-N12-N13 -145°; N12-N13-C14-C15 3°	0.114